Computed bond lengths and angles (isolated molecules, atoms numbered as in the SMILES, hydrogens last)

CC(C)CNC(=O)CCO

| bond | length (Å) |
| --- | --- |
| C1-C2 | 1.522 |
| C2-C3 | 1.522 |
| C2-C4 | 1.526 |
| C4-N5 | 1.451 |
| N5-C6 | 1.352 |
| C6=O7 | 1.226 |
| C6-C8 | 1.516 |
| C8-C9 | 1.520 |
| C9-O10 | 1.410 |

| angle | value (degrees) |
| --- | --- |
| C1-C2-C3 | 111.0 |
| C1-C2-C4 | 109.2 |
| C3-C2-C4 | 111.3 |
| C2-C4-N5 | 113.7 |
| C4-N5-C6 | 121.7 |
| N5-C6-O7 | 121.9 |
| N5-C6-C8 | 115.8 |
| O7-C6-C8 | 122.3 |
| C6-C8-C9 | 111.4 |
| C8-C9-O10 | 111.8 |

CC(C)CNC(=O)CN

| bond | length (Å) |
| --- | --- |
| C1-C2 | 1.522 |
| C2-C3 | 1.522 |
| C2-C4 | 1.527 |
| C4-N5 | 1.446 |
| N5-C6 | 1.347 |
| C6=O7 | 1.221 |
| C6-C8 | 1.521 |
| C8-N9 | 1.461 |

| angle | value (degrees) |
| --- | --- |
| C1-C2-C3 | 111.0 |
| C1-C2-C4 | 111.2 |
| C3-C2-C4 | 109.4 |
| C2-C4-N5 | 113.6 |
| C4-N5-C6 | 121.5 |
| N5-C6-O7 | 124.2 |
| N5-C6-C8 | 115.1 |
| O7-C6-C8 | 120.8 |
| C6-C8-N9 | 113.3 |